# Vibrations (computed, isolated molecules, harmonic)

## C[C@H](C/C=N/O)c1cc[nH]c1, C8H12N2O

Vibrational wavenumbers, cm⁻¹: 38, 43, 84, 124, 176, 201, 245, 284, 329, 342, 392, 446, 471, 490, 597, 637, 640, 684, 709, 790, 858, 874, 899, 911, 955, 960, 983, 1020, 1079, 1088, 1097, 1122, 1144, 1159, 1225, 1270, 1278, 1295, 1311, 1362, 1376, 1411, 1430, 1440, 1479, 1480, 1502, 1503, 1527, 1614, 1704, 3024, 3032, 3038, 3096, 3107, 3121, 3127, 3241, 3260, 3274, 3696, 3848
Zero-point energy: 5.266 eV
Entropy at 298.15 K (vibrations below 60 cm^-1 counted as 60): 437.9 J/(mol K)
Rotational constants (GHz): 1.545, 0.683, 0.535

## C[C@H](C/C=N/O)c1ccc(/C=C\n2ncnc2C(N)=O)cc1N, C15H18N6O2

Vibrational wavenumbers, cm⁻¹: 11, 18, 30, 44, 58, 63, 101, 105, 130, 141, 153, 193, 206, 214, 224, 239, 250, 270, 276, 293, 306, 351, 358, 390, 403, 418, 421, 467, 474, 504, 506, 543, 576, 594, 621, 662, 672, 678, 686, 692, 700, 736, 750, 760, 791, 799, 824, 854, 876, 889, 902, 903, 955, 961, 968, 984, 987, 995, 1033, 1057, 1090, 1092, 1112, 1117, 1151, 1170, 1180, 1203, 1213, 1219, 1236, 1294, 1297, 1308, 1322, 1326, 1328, 1344, 1354, 1395, 1400, 1414, 1414, 1439, 1443, 1468, 1472, 1503, 1505, 1509, 1539, 1551, 1616, 1618, 1658, 1681, 1704, 1710, 1767, 3017, 3034, 3056, 3089, 3110, 3117, 3123, 3159, 3166, 3169, 3189, 3247, 3274, 3504, 3594, 3621, 3742, 3844
Zero-point energy: 8.945 eV
Entropy at 298.15 K (vibrations below 60 cm^-1 counted as 60): 645.8 J/(mol K)
Rotational constants (GHz): 0.488, 0.124, 0.117

## C[C@H](C/C=N\O)c1ccc(/C=C/n2ncnc2C(N)=O)cc1N, C15H18N6O2

Vibrational wavenumbers, cm⁻¹: 10, 30, 39, 47, 53, 73, 90, 104, 115, 152, 174, 178, 187, 222, 232, 250, 267, 276, 299, 308, 330, 348, 382, 386, 402, 412, 427, 448, 477, 523, 546, 556, 570, 601, 609, 623, 634, 680, 681, 692, 695, 747, 766, 773, 800, 816, 855, 866, 873, 889, 906, 907, 907, 923, 961, 982, 990, 994, 1015, 1048, 1087, 1088, 1114, 1118, 1139, 1175, 1205, 1210, 1222, 1263, 1275, 1286, 1312, 1317, 1324, 1331, 1339, 1344, 1356, 1365, 1373, 1380, 1403, 1418, 1426, 1464, 1492, 1508, 1510, 1514, 1538, 1556, 1614, 1618, 1661, 1688, 1705, 1707, 1764, 3036, 3040, 3058, 3106, 3110, 3121, 3154, 3180, 3186, 3188, 3202, 3253, 3273, 3556, 3593, 3666, 3742, 3846
Zero-point energy: 8.968 eV
Entropy at 298.15 K (vibrations below 60 cm^-1 counted as 60): 644.7 J/(mol K)
Rotational constants (GHz): 0.768, 0.082, 0.075

## C[C@H](C/C=N\O)c1ccc(/C=C\n2ncnc2C(N)=O)cc1N, C15H18N6O2

Vibrational wavenumbers, cm⁻¹: 12, 17, 28, 42, 51, 67, 69, 84, 119, 126, 174, 198, 202, 214, 229, 231, 255, 260, 274, 296, 302, 356, 365, 389, 408, 418, 451, 474, 480, 515, 551, 570, 580, 591, 614, 658, 671, 679, 682, 687, 692, 722, 754, 758, 774, 800, 827, 866, 869, 892, 902, 912, 915, 930, 957, 965, 976, 988, 1021, 1043, 1085, 1092, 1117, 1126, 1143, 1175, 1180, 1204, 1213, 1234, 1262, 1278, 1308, 1312, 1327, 1331, 1338, 1347, 1357, 1358, 1392, 1408, 1415, 1417, 1431, 1463, 1489, 1500, 1505, 1511, 1541, 1554, 1617, 1619, 1658, 1674, 1708, 1712, 1767, 3013, 3033, 3053, 3106, 3119, 3127, 3155, 3165, 3167, 3186, 3202, 3247, 3273, 3565, 3594, 3663, 3741, 3848
Zero-point energy: 8.950 eV
Entropy at 298.15 K (vibrations below 60 cm^-1 counted as 60): 651.4 J/(mol K)
Rotational constants (GHz): 0.473, 0.109, 0.097

## C[C@H](C/C=N\O)n1c(CCO)cnc1/N=N/c1nnc[nH]1, C11H16N8O2

Vibrational wavenumbers, cm⁻¹: 22, 33, 41, 48, 64, 82, 99, 110, 128, 160, 173, 175, 186, 217, 242, 256, 272, 310, 312, 334, 381, 398, 426, 456, 476, 498, 551, 576, 592, 600, 625, 668, 678, 696, 709, 718, 749, 758, 841, 858, 867, 878, 896, 910, 927, 954, 967, 974, 994, 1037, 1042, 1048, 1074, 1083, 1097, 1102, 1146, 1151, 1191, 1203, 1229, 1235, 1264, 1287, 1301, 1326, 1343, 1346, 1363, 1378, 1385, 1388, 1396, 1414, 1431, 1436, 1445, 1472, 1474, 1486, 1489, 1495, 1499, 1513, 1515, 1539, 1547, 1574, 1713, 3030, 3041, 3044, 3071, 3081, 3092, 3117, 3124, 3132, 3143, 3171, 3241, 3281, 3664, 3733, 3831
Zero-point energy: 8.006 eV
Entropy at 298.15 K (vibrations below 60 cm^-1 counted as 60): 609.3 J/(mol K)
Rotational constants (GHz): 0.572, 0.181, 0.158

## C[C@H](C/C=N\c1ccnc(S(C)(=O)=O)n1)c1ccccc1Br, C15H16BrN3O2S

Vibrational wavenumbers, cm⁻¹: 3, 18, 32, 39, 48, 64, 105, 115, 133, 156, 167, 182, 204, 217, 227, 249, 275, 282, 300, 316, 326, 333, 349, 412, 442, 460, 474, 495, 510, 532, 550, 565, 577, 653, 660, 709, 727, 741, 764, 770, 778, 802, 869, 879, 885, 919, 940, 970, 976, 980, 986, 1000, 1003, 1004, 1007, 1040, 1062, 1088, 1108, 1110, 1133, 1154, 1172, 1179, 1222, 1231, 1239, 1269, 1286, 1296, 1308, 1322, 1356, 1358, 1373, 1385, 1411, 1417, 1425, 1452, 1457, 1474, 1479, 1491, 1501, 1509, 1513, 1575, 1612, 1624, 1639, 1712, 3039, 3050, 3070, 3094, 3109, 3114, 3130, 3134, 3175, 3180, 3192, 3192, 3195, 3205, 3213, 3227
Zero-point energy: 7.965 eV
Entropy at 298.15 K (vibrations below 60 cm^-1 counted as 60): 633.3 J/(mol K)
Rotational constants (GHz): 0.394, 0.128, 0.114